# Conformers, computed (gas phase, atoms numbered as in the SMILES, hydrogens last, ±0.004 eV)

## C[C@H](CC(C)(C)C)OC(=O)CCc1ccccc1

conformer: shape | relative energy (eV)
1: C1-C2-C3-C4 154°; C2-C3-C4-C5 -71°; C1-C2-O8-C9 -102°; C2-O8-C9-O10 0°; O8-C9-C11-C12 2° | 0.000
2: C1-C2-C3-C4 157°; C2-C3-C4-C5 176°; C1-C2-O8-C9 -81°; C2-O8-C9-O10 -2°; O8-C9-C11-C12 49° | 0.016
3: C1-C2-C3-C4 -53°; C2-C3-C4-C5 74°; C1-C2-O8-C9 -150°; C2-O8-C9-O10 2°; O8-C9-C11-C12 138° | 0.038
4: C1-C2-C3-C4 158°; C2-C3-C4-C5 -67°; C1-C2-O8-C9 -87°; C2-O8-C9-O10 -2°; O8-C9-C11-C12 67° | 0.040
5: C1-C2-C3-C4 95°; C2-C3-C4-C5 -174°; C1-C2-O8-C9 -156°; C2-O8-C9-O10 1°; O8-C9-C11-C12 -142° | 0.051

## C[C@H](CC(C)(C)C)OC(=O)CN(C)C

1: C1-C2-C3-C4 158°; C2-C3-C4-C5 -68°; C1-C2-O8-C9 -86°; C2-O8-C9-O10 -1°; O8-C9-C11-N12 -98° | 0.000
2: C1-C2-C3-C4 170°; C2-C3-C4-C5 69°; C1-C2-O8-C9 -83°; C2-O8-C9-O10 -1°; O8-C9-C11-N12 -84° | 0.016
3: C1-C2-C3-C4 167°; C2-C3-C4-C5 -178°; C1-C2-O8-C9 -85°; C2-O8-C9-O10 -2°; O8-C9-C11-N12 -73° | 0.029
4: C1-C2-C3-C4 167°; C2-C3-C4-C5 63°; C1-C2-O8-C9 -82°; C2-O8-C9-O10 3°; O8-C9-C11-N12 22° | 0.045
5: C1-C2-C3-C4 66°; C2-C3-C4-C5 162°; C1-C2-O8-C9 -83°; C2-O8-C9-O10 -1°; O8-C9-C11-N12 176° | 0.053

## C[C@H](CC(C)(C)C)OC(=O)COC(F)(F)F

1: C1-C2-C3-C4 159°; C2-C3-C4-C5 172°; C1-C2-O8-C9 -90°; C2-O8-C9-O10 -2°; O8-C9-C11-O12 -17° | 0.000
2: C1-C2-C3-C4 160°; C2-C3-C4-C5 55°; C1-C2-O8-C9 -89°; C2-O8-C9-O10 0°; O8-C9-C11-O12 176° | 0.002
3: C1-C2-C3-C4 159°; C2-C3-C4-C5 173°; C1-C2-O8-C9 -89°; C2-O8-C9-O10 1°; O8-C9-C11-O12 175° | 0.002
4: C1-C2-C3-C4 159°; C2-C3-C4-C5 173°; C1-C2-O8-C9 -87°; C2-O8-C9-O10 0°; O8-C9-C11-O12 -176° | 0.005

## C[C@H](CC(C)(C)C)OC(=O)Cc1ccc(N)cc1

1: C1-C2-C3-C4 155°; C2-C3-C4-C5 51°; C1-C2-O8-C9 -96°; C2-O8-C9-O10 1°; O8-C9-C11-C12 66° | 0.000
2: C1-C2-C3-C4 160°; C2-C3-C4-C5 -66°; C1-C2-O8-C9 -84°; C2-O8-C9-O10 2°; O8-C9-C11-C12 84° | 0.008
3: C1-C2-C3-C4 169°; C2-C3-C4-C5 70°; C1-C2-O8-C9 -85°; C2-O8-C9-O10 1°; O8-C9-C11-C12 74° | 0.012
4: C1-C2-C3-C4 159°; C2-C3-C4-C5 174°; C1-C2-O8-C9 -84°; C2-O8-C9-O10 -4°; O8-C9-C11-C12 -84° | 0.047
5: C1-C2-C3-C4 157°; C2-C3-C4-C5 53°; C1-C2-O8-C9 -91°; C2-O8-C9-O10 -6°; O8-C9-C11-C12 -86° | 0.049

## C[C@H](CC(F)(F)F)OC(=O)CB(O)O

1: C1-C2-C3-C4 166°; C2-C3-C4-F5 -178°; C1-C2-O8-C9 -85°; C2-O8-C9-O10 1°; O8-C9-C11-B12 -147°; hydrogen bond O14-H···O10 1.93 Å | 0.000
2: C1-C2-C3-C4 -49°; C2-C3-C4-F5 70°; C1-C2-O8-C9 -82°; C2-O8-C9-O10 -1°; O8-C9-C11-B12 -146°; hydrogen bond O13-H···O10 1.94 Å | 0.066
3: C1-C2-C3-C4 -46°; C2-C3-C4-F5 -168°; C1-C2-O8-C9 -153°; C2-O8-C9-O10 -4°; O8-C9-C11-B12 62° | 0.094

## C[C@H](CC(F)(F)F)OC(=O)CC(F)F

1: C1-C2-C3-C4 168°; C2-C3-C4-F5 -57°; C1-C2-O8-C9 -86°; C2-O8-C9-O10 2°; O8-C9-C11-C12 -152° | 0.000
2: C1-C2-C3-C4 67°; C2-C3-C4-F5 170°; C1-C2-O8-C9 -155°; C2-O8-C9-O10 -2°; O8-C9-C11-C12 151° | 0.018
3: C1-C2-C3-C4 169°; C2-C3-C4-F5 -56°; C1-C2-O8-C9 -83°; C2-O8-C9-O10 -1°; O8-C9-C11-C12 -44° | 0.021
4: C1-C2-C3-C4 68°; C2-C3-C4-F5 -70°; C1-C2-O8-C9 -82°; C2-O8-C9-O10 -2°; O8-C9-C11-C12 148° | 0.030
5: C1-C2-C3-C4 63°; C2-C3-C4-F5 -73°; C1-C2-O8-C9 -156°; C2-O8-C9-O10 -4°; O8-C9-C11-C12 -45° | 0.048